Electron affinities of radicals, computed (gas phase, 298.15 K, from a machine-learned potential, ±2 kJ/mol)

radical: anion; electron affinity (kJ/mol)
- COc1ccc(CNC(=O)[CH]N)cc1: COc1ccc(CNC(=O)[CH-]N)cc1; 116
- [NH]C(Cc1ccccc1)Cc1ccco1: [NH-]C(Cc1ccccc1)Cc1ccco1; 122
- CC(C)C1CCC(=O)[C](O)C1: CC(C)C1CCC(=O)[C-](O)C1; 126
- CS(=O)(=O)c1coc(C[NH])n1: CS(=O)(=O)c1coc(C[NH-])n1; 155
- CC(C)C1C[CH]C(=O)C(O)C1: CC(C)C1C[CH-]C(=O)C(O)C1; 197
- N#C[CH]NC(=O)c1cccc([N+](=O)[O-])c1: N#C[CH-]NC(=O)c1cccc([N+](=O)[O-])c1; 200
- CC(=O)CC(=O)N(C)[CH]C(N)=O: CC(=O)CC(=O)N(C)[CH-]C(N)=O; 218
- C#Cc1ccc(NC([CH2])=O)nn1: C#Cc1ccc(NC([CH2-])=O)nn1; 231
- CC(C)C1CCC(=O)C([O])C1: CC(C)C1CCC(=O)C([O-])C1; 232
- [CH2]S(=O)(=O)c1coc(CN)n1: [CH2-]S(=O)(=O)c1coc(CN)n1; 242
- O=C(O)c1cccc2cc([S])[nH]c12: O=C(O)c1cccc2cc([S-])[nH]c12; 247
- [CH2]C(=O)CC(=O)N(C)CC(N)=O: [CH2-]C(=O)CC(=O)N(C)CC(N)=O; 275
- COc1ccc(C[N]C(=O)CN)cc1: COc1ccc(C[N-]C(=O)CN)cc1; 288
- CC(=O)[CH]C(=O)N(C)CC(N)=O: CC(=O)[CH-]C(=O)N(C)CC(N)=O; 297
- C#Cc1ccc([N]C(C)=O)nn1: C#Cc1ccc([N-]C(C)=O)nn1; 327
- CC(=O)CC(=O)N(C)CC([NH])=O: CC(=O)CC(=O)N(C)CC([NH-])=O; 330
- O=C(O)c1cccc2c1[N]C(S)=C2: O=C(O)c1cccc2cc(S)[n-]c12; 339
- [C]#Cc1ccc(NC(C)=O)nn1: [C-]#Cc1ccc(NC(C)=O)nn1; 344
- O=Cc1c(Oc2ccc3c(n2)=N[N]C=3)ccnc1CO: O=Cc1c(Oc2ccc3c[n-]nc3n2)ccnc1CO; 362
- [O]C(=O)c1cccc2cc(S)[nH]c12: O=C([O-])c1cccc2cc(S)[nH]c12; 386
- N#CC[N]C(=O)c1cccc([N+](=O)[O-])c1: N#CC[N-]C(=O)c1cccc([N+](=O)[O-])c1; 390